Calculated positions (Å), molecules relaxed and distorted. Atoms in the order of the SMILES, hydrogens last

# CC(C)CO[SiH2]c1cccs1

3.768 eV higher:
{"atoms": ["C", "C", "C", "C", "O", "Si", "C", "C", "C", "C", "S", "H", "H", "H", "H", "H", "H", "H", "H", "H", "H", "H", "H", "H", "H"],
 "positions": [[0.203, 2.353, -0.834], [-1.06, 1.762, -1.105], [-2.241, 2.34, -0.346], [-0.993, 0.155, -0.898], [-0.02, -0.455, -1.601], [0.722, -1.858, -1.401], [1.104, -2.002, 0.307], [0.736, -2.75, 1.425], [1.399, -2.56, 2.728], [2.228, -1.633, 2.636], [2.346, -1.029, 0.86], [0.443, 2.217, 0.182], [0.178, 3.655, -0.977], [0.911, 2.058, -1.435], [-1.287, 1.894, -2.203], [-2.413, 3.406, -0.478], [-1.957, 2.144, 0.744], [-3.261, 1.838, -0.683], [-0.735, 0.162, 0.178], [-2.046, -0.269, -1.048], [-0.533, -2.83, -1.383], [1.61, -1.986, -2.471], [-0.067, -3.445, 1.208], [1.036, -3.115, 3.524], [3.105, -1.236, 3.408]]}

Relaxed:
{"atoms": ["C", "C", "C", "C", "O", "Si", "C", "C", "C", "C", "S", "H", "H", "H", "H", "H", "H", "H", "H", "H", "H", "H", "H", "H", "H"],
 "positions": [[0.237, 2.454, -0.825], [-1.082, 1.777, -1.165], [-2.234, 2.379, -0.37], [-1.012, 0.287, -0.892], [-0.004, -0.309, -1.7], [0.604, -1.789, -1.37], [1.214, -1.888, 0.373], [0.73, -2.711, 1.367], [1.369, -2.527, 2.621], [2.333, -1.559, 2.569], [2.458, -0.883, 1.006], [0.461, 2.335, 0.238], [0.192, 3.521, -1.042], [1.057, 2.021, -1.394], [-1.281, 1.904, -2.233], [-2.321, 3.447, -0.564], [-2.068, 2.248, 0.701], [-3.184, 1.909, -0.624], [-0.787, 0.125, 0.17], [-1.976, -0.182, -1.111], [-0.423, -2.848, -1.482], [1.681, -1.991, -2.349], [-0.06, -3.426, 1.194], [1.128, -3.081, 3.514], [2.969, -1.213, 3.366]]}

# CO[C@@H](Br)CCc1ccc(Cl)cc1

Relaxed:
{"atoms": ["C", "O", "C", "Br", "C", "C", "C", "C", "C", "C", "Cl", "C", "C", "H", "H", "H", "H", "H", "H", "H", "H", "H", "H", "H", "H"],
 "positions": [[-0.175, -2.984, -2.22], [-1.066, -2.475, -1.239], [-0.96, -1.129, -1.028], [-1.659, -0.104, -2.611], [-1.755, -0.753, 0.197], [-1.632, 0.714, 0.605], [-0.207, 1.13, 0.852], [0.491, 1.897, -0.08], [1.82, 2.251, 0.13], [2.456, 1.829, 1.288], [4.11, 2.265, 1.561], [1.786, 1.066, 2.235], [0.46, 0.721, 2.008], [-0.269, -4.064, -2.19], [0.852, -2.694, -1.992], [-0.447, -2.613, -3.208], [0.078, -0.795, -0.988], [-2.797, -1.02, 0.027], [-1.379, -1.391, 1.002], [-2.071, 1.346, -0.167], [-2.218, 0.861, 1.514], [-0.01, 2.218, -0.985], [2.356, 2.847, -0.593], [2.298, 0.752, 3.133], [-0.066, 0.13, 2.747]]}

0.154 eV higher:
{"atoms": ["C", "O", "C", "Br", "C", "C", "C", "C", "C", "C", "Cl", "C", "C", "H", "H", "H", "H", "H", "H", "H", "H", "H", "H", "H", "H"],
 "positions": [[-0.175, -2.984, -2.22], [-1.066, -2.475, -1.239], [-0.96, -1.129, -1.028], [-1.659, -0.104, -2.611], [-1.755, -0.753, 0.197], [-1.632, 0.714, 0.605], [-0.207, 1.13, 0.852], [0.491, 1.897, -0.08], [1.82, 2.251, 0.13], [2.456, 1.829, 1.288], [4.11, 2.265, 1.561], [1.786, 1.066, 2.235], [0.46, 0.721, 2.008], [-0.261, -3.977, -2.192], [0.852, -2.694, -1.992], [-0.447, -2.613, -3.208], [0.078, -0.795, -0.988], [-2.797, -1.02, 0.027], [-1.379, -1.391, 1.002], [-2.071, 1.346, -0.167], [-2.218, 0.861, 1.514], [-0.01, 2.218, -0.985], [2.356, 2.847, -0.593], [2.298, 0.752, 3.133], [-0.066, 0.13, 2.747]]}

# CN(/C=C/[N+](=O)[O-])Cc1cccs1

Relaxed:
{"atoms": ["C", "N", "C", "C", "N", "O", "O", "C", "C", "C", "C", "C", "S", "H", "H", "H", "H", "H", "H", "H", "H", "H", "H"],
 "positions": [[-0.909, 1.565, 0.581], [-1.217, 0.266, 0.022], [-1.269, 0.126, -1.321], [-1.171, 1.122, -2.225], [-1.325, 0.811, -3.612], [-1.22, 1.753, -4.394], [-1.545, -0.348, -3.956], [-0.885, -0.897, 0.832], [0.581, -1.015, 1.123], [1.194, -0.997, 2.344], [2.61, -1.107, 2.256], [3.041, -1.199, 0.964], [1.737, -1.158, -0.145], [0.122, 1.864, 0.367], [-1.047, 1.528, 1.659], [-1.588, 2.307, 0.166], [-1.426, -0.879, -1.693], [-0.985, 2.163, -2.039], [-1.417, -0.827, 1.782], [-1.255, -1.776, 0.306], [0.648, -0.91, 3.273], [3.273, -1.11, 3.107], [4.051, -1.283, 0.605]]}

2.629 eV higher:
{"atoms": ["C", "N", "C", "C", "N", "O", "O", "C", "C", "C", "C", "C", "S", "H", "H", "H", "H", "H", "H", "H", "H", "H", "H"],
 "positions": [[-0.94, 1.627, 0.542], [-1.216, 0.323, 0.084], [-1.265, 0.079, -1.235], [-1.228, 1.027, -2.206], [-1.354, 0.915, -3.516], [-1.158, 1.739, -4.292], [-1.611, -0.361, -3.935], [-0.918, -0.959, 0.813], [0.59, -1.058, 1.188], [1.183, -0.963, 2.316], [2.601, -1.114, 2.222], [3.041, -1.255, 0.936], [1.722, -1.206, -0.195], [0.079, 1.833, 0.4], [-1.022, 1.489, 1.617], [-1.636, 2.321, 0.179], [-1.387, -0.864, -1.681], [-0.992, 2.204, -2.032], [-1.396, -0.819, 1.775], [-1.271, -1.759, 0.307], [0.689, -0.908, 3.315], [3.35, -1.128, 3.133], [3.984, -1.271, 0.686]]}